A relaxed molecule, calculated positions (Å). Atoms in no particular order

25
C9H13NO2
C -0.65 0.24 0.27
C 0.91 0.99 -1.52
H 0.26 1.86 -1.67
H 1.93 1.30 -1.75
N -0.58 -2.72 -1.72
H 2.73 -0.48 -0.22
H 1.28 1.28 1.90
C 0.83 0.49 -0.08
O -2.34 -0.85 1.49
C -0.94 -0.52 1.56
H -1.12 1.22 0.38
H -1.93 0.11 -1.53
H 2.38 1.81 0.64
C -2.75 -0.88 0.20
H 0.77 2.51 0.73
H 1.39 -1.58 -0.51
H 0.63 0.22 -2.23
O -3.86 -1.14 -0.13
H -0.80 0.07 2.46
C 1.72 -0.74 0.09
C -1.01 -1.74 -1.27
H 1.77 -1.06 1.13
C 1.34 1.59 0.86
C -1.57 -0.51 -0.71
H -0.38 -1.45 1.63

SMILES: CC(C)(C)[C@@H]1COC(=O)[C@@H]1C#N